Calculated positions (bohr), relaxed molecules. Atoms in the order of the SMILES, hydrogens last

{"atoms": ["C", "C", "C", "N", "C", "C", "O", "O", "C", "C", "O", "H", "H", "H", "H", "H", "H", "H", "H", "H", "H", "H"],
 "positions": [[1.067, 4.048, 4.183], [1.564, 2.494, 2.271], [-0.495, 1.065, 0.955], [-0.133, -1.6, 1.029], [-2.055, -3.221, 1.643], [-1.326, -5.976, 1.617], [-4.15, -2.491, 2.234], [-0.823, 1.972, -1.622], [1.055, 1.497, -3.258], [0.47, 2.566, -5.812], [2.954, 0.349, -2.719], [-0.844, 4.346, 4.841], [2.562, 5.049, 5.146], [3.475, 2.189, 1.615], [-2.315, 1.445, 1.822], [1.523, -2.283, 0.398], [-0.484, -6.46, 3.432], [-3.017, -7.104, 1.356], [0.039, -6.398, 0.137], [-1.297, 1.778, -6.503], [2.0, 2.126, -7.102], [0.23, 4.603, -5.664]]}

Bonds of each atom but hydrogen, with their lengths:
C1: C2 2.513, H12 2.043, H13 2.041
C2: C1 2.513, C3 2.831, H14 2.043
C3: C2 2.831, N4 2.690, O8 2.752, H15 2.051
N4: C3 2.690, C5 2.588, H16 1.899
C5: N4 2.588, C6 2.850, O7 2.296
C6: C5 2.850, H17 2.059, H18 2.049, H19 2.057
O7: C5 2.296
O8: C3 2.752, C9 2.536
C9: O8 2.536, C10 2.830, O11 2.284
C10: C9 2.830, H20 2.054, H21 2.049, H22 2.056
O11: C9 2.284

Double bonds: C1=C2, C5=O7, C9=O11

C3 [C@H]: H15, N4, O8 anticlockwise seen from C2

SMILES: C=C[C@H](NC(C)=O)OC(C)=O

---

{"atoms": ["C", "C", "C", "C", "C", "C", "C", "O", "C", "C", "C", "N", "O", "C", "C", "H", "H", "H", "H", "H", "H", "H", "H", "H", "H", "H", "H", "H"],
 "positions": [[-5.026, 6.667, -0.247], [-2.759, 5.017, -0.69], [-2.643, 3.396, -2.758], [-0.52, 1.907, -3.195], [1.547, 2.01, -1.573], [3.84, 0.361, -1.967], [3.963, -1.622, 0.089], [5.605, -1.619, 1.692], [1.911, -3.551, 0.067], [1.844, -5.398, 1.779], [-0.198, -7.335, 1.713], [-0.065, -9.075, 3.598], [-1.84, -7.371, 0.102], [1.436, 3.622, 0.511], [-0.686, 5.103, 0.94], [-4.767, 8.517, -1.118], [-5.346, 6.962, 1.764], [-6.722, 5.826, -1.055], [-4.232, 3.283, -4.04], [-0.476, 0.656, -4.814], [5.577, 1.461, -1.891], [3.717, -0.577, -3.8], [0.459, -3.457, -1.373], [3.29, -5.486, 3.227], [1.237, -8.962, 4.964], [-1.423, -10.393, 3.705], [3.018, 3.704, 1.806], [-0.74, 6.341, 2.567]]}

Bonds of each atom but hydrogen, with their lengths:
C1: C2 2.839, H16 2.061, H17 2.058, H18 2.058
C2: C1 2.839, C3 2.630, C15 2.638
C3: C2 2.630, C4 2.630, H19 2.045
C4: C3 2.630, C5 2.629, H20 2.046
C5: C4 2.629, C6 2.852, C14 2.637
C6: C5 2.852, C7 2.859, H21 2.057, H22 2.063
C7: C6 2.859, O8 2.295, C9 2.816
O8: C7 2.295
C9: C7 2.816, C10 2.519, H23 2.047
C10: C9 2.519, C11 2.815, H24 2.048
C11: C10 2.815, N12 2.569, O13 2.301
N12: C11 2.569, H25 1.890, H26 1.895
O13: C11 2.301
C14: C5 2.637, C15 2.623, H27 2.046
C15: C2 2.638, C14 2.623, H28 2.045

Double bonds: C7=O8, C9=C10, C11=O13
Aromatic bonds: C2:C3, C2:C15, C3:C4, C4:C5, C5:C14, C14:C15

C9=C10 E: C7 and C11 on opposite sides

SMILES: Cc1ccc(CC(=O)/C=C/C(N)=O)cc1

---

{"atoms": ["C", "C", "C", "C", "C", "C", "C", "C", "C", "C", "C", "O", "C", "F", "F", "F", "C", "C", "H", "H", "H", "H", "H", "H", "H", "H", "H", "H", "H", "H", "H", "H", "H"],
 "positions": [[-2.112, 3.346, -7.962], [-1.357, 1.876, -5.654], [0.973, 2.275, -4.497], [1.663, 0.943, -2.338], [0.034, -0.827, -1.265], [0.706, -2.274, 1.112], [3.488, -2.842, 1.293], [5.055, -1.698, 2.904], [4.24, 0.309, 4.737], [1.588, 1.286, 4.165], [-0.117, -0.92, 3.543], [-2.666, 0.039, 3.301], [-4.468, -1.368, 4.345], [-6.686, -0.333, 3.847], [-4.498, -3.75, 3.467], [-4.237, -1.556, 6.862], [-2.293, -1.24, -2.434], [-2.974, 0.087, -4.592], [-3.404, 2.264, -9.14], [-3.061, 5.098, -7.438], [-0.467, 3.842, -9.094], [2.276, 3.633, -5.3], [3.503, 1.259, -1.504], [-0.312, -4.068, 1.036], [4.215, -4.251, 0.0], [7.03, -2.24, 2.925], [4.302, -0.466, 6.653], [5.59, 1.867, 4.714], [1.614, 2.576, 2.557], [0.82, 2.31, 5.775], [-0.071, -2.276, 5.097], [-3.58, -2.622, -1.648], [-4.787, -0.275, -5.469]]}

Bonds of each atom but hydrogen, with their lengths:
C1: C2 2.839, H19 2.056, H20 2.060, H21 2.058
C2: C1 2.839, C3 2.632, C18 2.635
C3: C2 2.632, C4 2.629, H22 2.046
C4: C3 2.629, C5 2.634, H23 2.045
C5: C4 2.634, C6 2.863, C17 2.637
C6: C5 2.863, C7 2.845, C11 2.902, H24 2.064
C7: C6 2.845, C8 2.522, H25 2.046
C8: C7 2.522, C9 2.838, H26 2.048
C9: C8 2.838, C10 2.884, H27 2.068, H28 2.062
C10: C9 2.884, C11 2.857, H29 2.062, H30 2.057
C11: C6 2.902, C10 2.857, O12 2.734, H31 2.063
O12: C11 2.734, C13 2.513
C13: O12 2.513, F14 2.498, F15 2.539, F16 2.535
F14: C13 2.498
F15: C13 2.539
F16: C13 2.535
C17: C5 2.637, C18 2.623, H32 2.046
C18: C2 2.635, C17 2.623, H33 2.046

Double bond: C7=C8
Aromatic bonds: C2:C3, C2:C18, C3:C4, C4:C5, C5:C17, C17:C18

SMILES: Cc1ccc([C@H]2C=CCC[C@H]2OC(F)(F)F)cc1

---

{"atoms": ["C", "C", "N", "C", "O", "C", "C", "S", "C", "H", "H", "H", "H", "H", "H", "H", "H", "H", "H", "H"],
 "positions": [[0.089, -3.197, -5.708], [-1.156, -3.102, -3.512], [-3.051, -4.774, -2.774], [-0.782, -0.964, -1.702], [-0.404, -2.007, 0.754], [-0.164, -0.326, 2.659], [-0.243, 2.199, 2.502], [-0.162, 4.001, 5.281], [2.775, 5.677, 4.827], [-0.263, -4.675, -7.071], [1.453, -1.759, -6.18], [-3.07, -5.088, -0.896], [-3.064, -6.408, -3.751], [0.849, 0.166, -2.251], [-2.466, 0.236, -1.661], [0.091, -1.268, 4.454], [-0.489, 3.186, 0.731], [2.993, 6.951, 6.426], [4.354, 4.366, 4.773], [2.717, 6.782, 3.095]]}

Bonds of each atom but hydrogen, with their lengths:
C1: C2 2.526, H10 2.041, H11 2.037
C2: C1 2.526, N3 2.633, C4 2.826
N3: C2 2.633, H12 1.904, H13 1.904
C4: C2 2.826, O5 2.695, H14 2.059, H15 2.068
O5: C4 2.695, C6 2.552
C6: O5 2.552, C7 2.531, H16 2.043
C7: C6 2.531, S8 3.313, H17 2.042
S8: C7 3.313, C9 3.412
C9: S8 3.412, H18 2.056, H19 2.053, H20 2.055

Double bonds: C1=C2, C6=C7

C6=C7 E: O5 and S8 on opposite sides

SMILES: C=C(N)CO/C=C/SC

---

{"atoms": ["N", "C", "C", "C", "C", "C", "C", "C", "C", "C", "F", "F", "F", "C", "C", "H", "H", "H", "H", "H", "H", "H", "H", "H", "H"],
 "positions": [[7.273, 4.966, -0.68], [6.905, 2.532, 0.192], [4.69, 1.283, 0.209], [4.488, -1.232, 1.249], [2.4, -2.678, 1.455], [-0.198, -1.956, 0.805], [-1.181, 0.442, 1.331], [-3.653, 1.057, 0.704], [-5.193, -0.733, -0.45], [-7.828, -0.054, -1.224], [-9.408, -2.02, -1.041], [-8.786, 1.815, 0.186], [-7.926, 0.732, -3.636], [-4.267, -3.142, -0.951], [-1.8, -3.741, -0.313], [9.028, 5.374, -1.278], [5.926, 5.643, -1.838], [8.567, 1.67, 1.021], [3.039, 2.158, -0.628], [6.257, -2.075, 1.854], [2.642, -4.602, 2.108], [-0.018, 1.814, 2.296], [-4.394, 2.907, 1.142], [-5.475, -4.538, -1.821], [-1.085, -5.619, -0.693]]}

Bonds of each atom but hydrogen, with their lengths:
N1: C2 2.612, H16 1.898, H17 1.901
C2: N1 2.612, C3 2.543, H18 2.048
C3: C2 2.543, C4 2.729, H19 2.047
C4: C3 2.729, C5 2.548, H20 2.051
C5: C4 2.548, C6 2.774, H21 2.046
C6: C5 2.774, C7 2.644, C15 2.646
C7: C6 2.644, C8 2.623, H22 2.041
C8: C7 2.623, C9 2.628, H23 2.040
C9: C8 2.628, C10 2.829, C14 2.629
C10: C9 2.829, F11 2.529, F12 2.530, F13 2.539
F11: C10 2.529
F12: C10 2.530
F13: C10 2.539
C14: C9 2.629, C15 2.618, H24 2.041
C15: C6 2.646, C14 2.618, H25 2.045

Double bonds: C2=C3, C4=C5
Aromatic bonds: C6:C7, C6:C15, C7:C8, C8:C9, C9:C14, C14:C15

C2=C3 E: N1 and C4 on opposite sides
C4=C5 Z: C3 and C6 on the same side

SMILES: N/C=C/C=C\c1ccc(C(F)(F)F)cc1

---

{"atoms": ["C", "C", "O", "C", "C", "C", "C", "C", "Cl", "C", "C", "H", "H", "H", "H", "H", "H", "H", "H", "H", "H", "H"],
 "positions": [[4.1, -4.705, -2.48], [2.992, -2.083, -2.498], [2.835, -0.844, -4.415], [2.109, -1.075, 0.031], [0.556, 1.363, -0.141], [0.224, 2.472, 2.438], [-2.012, 2.894, 3.52], [-4.453, 2.342, 2.235], [-6.298, 5.246, 2.087], [-4.161, 1.322, -0.37], [-1.917, 0.901, -1.436], [2.63, -6.06, -1.985], [5.57, -4.851, -1.047], [4.862, -5.157, -4.329], [1.039, -2.544, 1.016], [3.809, -0.752, 1.168], [1.653, 2.676, -1.306], [1.932, 2.915, 3.477], [-2.125, 3.69, 5.4], [-5.633, 1.114, 3.387], [-5.886, 0.953, -1.402], [-1.827, 0.181, -3.348]]}

Bonds of each atom but hydrogen, with their lengths:
C1: C2 2.847, H12 2.060, H13 2.058, H14 2.050
C2: C1 2.847, O3 2.288, C4 2.862
O3: C2 2.288
C4: C2 2.862, C5 2.896, H15 2.067, H16 2.071
C5: C4 2.896, C6 2.827, C11 2.830, H17 2.070
C6: C5 2.827, C7 2.520, H18 2.048
C7: C6 2.520, C8 2.813, H19 2.045
C8: C7 2.813, Cl9 3.444, C10 2.813, H20 2.056
Cl9: C8 3.444
C10: C8 2.813, C11 2.520, H21 2.044
C11: C5 2.830, C10 2.520, H22 2.045

Double bonds: C2=O3, C6=C7, C10=C11

C8 [C@@H]: H20, Cl9, C10 clockwise seen from C7

SMILES: CC(=O)C[C@@H]1C=C[C@@H](Cl)C=C1